Bond dissociation enthalpies, computed (gas phase, 298.15 K, some bonds left out, machine-learned potential, ±2 kJ/mol)

**C#Cc1ccc2c(NC(C)=O)c[nH]c2c1**

{"bond": "C-C", "radicals_formed": "[C]#C + CC(=O)Nc1c[nH]c2c[c]ccc12", "bond_dissociation_enthalpy_kj_per_mol": 588}
{"bond": "C-N", "radicals_formed": "C#Cc1ccc2[c]c[nH]c2c1 + CC([NH])=O", "bond_dissociation_enthalpy_kj_per_mol": 487}
{"bond": "C-N", "radicals_formed": "C#Cc1ccc2c([NH])c[nH]c2c1 + C[C]=O", "bond_dissociation_enthalpy_kj_per_mol": 333}
{"bond": "C-C", "radicals_formed": "C#Cc1ccc2c(N[C]=O)c[nH]c2c1 + [CH3]", "bond_dissociation_enthalpy_kj_per_mol": 373}
{"bond": "C-H", "radicals_formed": "[C]#Cc1ccc2c(NC(C)=O)c[nH]c2c1 + [H]", "bond_dissociation_enthalpy_kj_per_mol": 535}
{"bond": "C-H", "radicals_formed": "C#Cc1[c]cc2c(NC(C)=O)c[nH]c2c1 + [H]", "bond_dissociation_enthalpy_kj_per_mol": 479}
{"bond": "C-H", "radicals_formed": "C#Cc1c[c]c2c(NC(C)=O)c[nH]c2c1 + [H]", "bond_dissociation_enthalpy_kj_per_mol": 471}
{"bond": "N-H", "radicals_formed": "C#Cc1ccc2c([N]C(C)=O)c[nH]c2c1 + [H]", "bond_dissociation_enthalpy_kj_per_mol": 373}
{"bond": "C-H", "radicals_formed": "C#Cc1ccc2c(NC([CH2])=O)c[nH]c2c1 + [H]", "bond_dissociation_enthalpy_kj_per_mol": 408}
{"bond": "C-H", "radicals_formed": "C#Cc1ccc2c(NC(C)=O)[c][nH]c2c1 + [H]", "bond_dissociation_enthalpy_kj_per_mol": 488}
{"bond": "N-H", "radicals_formed": "C#Cc1ccc2c(c1)[N]C=C2NC(C)=O + [H]", "bond_dissociation_enthalpy_kj_per_mol": 361}
{"bond": "C-H", "radicals_formed": "C#Cc1[c]c2[nH]cc(NC(C)=O)c2cc1 + [H]", "bond_dissociation_enthalpy_kj_per_mol": 481}

**C#Cc1ccc2c(O)c[nH]c2c1**

{"bond": "C-C", "radicals_formed": "[C]#C + Oc1c[nH]c2c[c]ccc12", "bond_dissociation_enthalpy_kj_per_mol": 588}
{"bond": "C-O", "radicals_formed": "C#Cc1ccc2[c]c[nH]c2c1 + [OH]", "bond_dissociation_enthalpy_kj_per_mol": 472}
{"bond": "C-H", "radicals_formed": "[C]#Cc1ccc2c(O)c[nH]c2c1 + [H]", "bond_dissociation_enthalpy_kj_per_mol": 534}
{"bond": "C-H", "radicals_formed": "C#Cc1c[c]c2c(O)c[nH]c2c1 + [H]", "bond_dissociation_enthalpy_kj_per_mol": 472}
{"bond": "O-H", "radicals_formed": "C#Cc1ccc2c([O])c[nH]c2c1 + [H]", "bond_dissociation_enthalpy_kj_per_mol": 316}
{"bond": "C-H", "radicals_formed": "C#Cc1ccc2c(O)[c][nH]c2c1 + [H]", "bond_dissociation_enthalpy_kj_per_mol": 471}
{"bond": "N-H", "radicals_formed": "C#Cc1ccc2c(c1)[N]C=C2O + [H]", "bond_dissociation_enthalpy_kj_per_mol": 351}
{"bond": "C-H", "radicals_formed": "C#Cc1[c]c2[nH]cc(O)c2cc1 + [H]", "bond_dissociation_enthalpy_kj_per_mol": 481}

**C#Cc1ccc2c(OC(C)=O)c[nH]c2c1**

{"bond": "C-C", "radicals_formed": "[C]#C + CC(=O)Oc1c[nH]c2c[c]ccc12", "bond_dissociation_enthalpy_kj_per_mol": 587}
{"bond": "C-O", "radicals_formed": "C#Cc1ccc2[c]c[nH]c2c1 + CC([O])=O", "bond_dissociation_enthalpy_kj_per_mol": 439}
{"bond": "C-O", "radicals_formed": "C#Cc1ccc2c([O])c[nH]c2c1 + C[C]=O", "bond_dissociation_enthalpy_kj_per_mol": 283}
{"bond": "C-C", "radicals_formed": "C#Cc1ccc2c(O[C]=O)c[nH]c2c1 + [CH3]", "bond_dissociation_enthalpy_kj_per_mol": 399}
{"bond": "C-H", "radicals_formed": "[C]#Cc1ccc2c(OC(C)=O)c[nH]c2c1 + [H]", "bond_dissociation_enthalpy_kj_per_mol": 536}
{"bond": "C-H", "radicals_formed": "C#Cc1[c]cc2c(OC(C)=O)c[nH]c2c1 + [H]", "bond_dissociation_enthalpy_kj_per_mol": 479}
{"bond": "C-H", "radicals_formed": "C#Cc1c[c]c2c(OC(C)=O)c[nH]c2c1 + [H]", "bond_dissociation_enthalpy_kj_per_mol": 477}
{"bond": "C-H", "radicals_formed": "C#Cc1ccc2c(OC([CH2])=O)c[nH]c2c1 + [H]", "bond_dissociation_enthalpy_kj_per_mol": 409}
{"bond": "C-H", "radicals_formed": "C#Cc1ccc2c(OC(C)=O)[c][nH]c2c1 + [H]", "bond_dissociation_enthalpy_kj_per_mol": 502}
{"bond": "N-H", "radicals_formed": "C#Cc1ccc2c(c1)[N]C=C2OC(C)=O + [H]", "bond_dissociation_enthalpy_kj_per_mol": 371}
{"bond": "C-H", "radicals_formed": "C#Cc1[c]c2[nH]cc(OC(C)=O)c2cc1 + [H]", "bond_dissociation_enthalpy_kj_per_mol": 481}

**C#Cc1ccc2c(OC)c[nH]c2c1**

{"bond": "C-C", "radicals_formed": "[C]#C + COc1c[nH]c2c[c]ccc12", "bond_dissociation_enthalpy_kj_per_mol": 587}
{"bond": "C-O", "radicals_formed": "C#Cc1ccc2[c]c[nH]c2c1 + C[O]", "bond_dissociation_enthalpy_kj_per_mol": 438}
{"bond": "C-O", "radicals_formed": "C#Cc1ccc2c([O])c[nH]c2c1 + [CH3]", "bond_dissociation_enthalpy_kj_per_mol": 228}
{"bond": "C-H", "radicals_formed": "[C]#Cc1ccc2c(OC)c[nH]c2c1 + [H]", "bond_dissociation_enthalpy_kj_per_mol": 534}
{"bond": "C-H", "radicals_formed": "C#Cc1[c]cc2c(OC)c[nH]c2c1 + [H]", "bond_dissociation_enthalpy_kj_per_mol": 479}
{"bond": "C-H", "radicals_formed": "C#Cc1c[c]c2c(OC)c[nH]c2c1 + [H]", "bond_dissociation_enthalpy_kj_per_mol": 478}
{"bond": "C-H", "radicals_formed": "C#Cc1ccc2c(O[CH2])c[nH]c2c1 + [H]", "bond_dissociation_enthalpy_kj_per_mol": 409}
{"bond": "C-H", "radicals_formed": "C#Cc1ccc2c(OC)[c][nH]c2c1 + [H]", "bond_dissociation_enthalpy_kj_per_mol": 479}
{"bond": "N-H", "radicals_formed": "C#Cc1ccc2c(c1)[N]C=C2OC + [H]", "bond_dissociation_enthalpy_kj_per_mol": 352}
{"bond": "C-H", "radicals_formed": "C#Cc1[c]c2[nH]cc(OC)c2cc1 + [H]", "bond_dissociation_enthalpy_kj_per_mol": 481}